Conformers (computed, isolated molecules, atoms numbered as in the SMILES, hydrogens last, ±0.4 kJ/mol)

C#CC/C=C/F

| conformer | shape | relative energy (kJ/mol) |
| --- | --- | --- |
| 1 | C2-C3-C4-C5 0° | 0.0 |
| 2 | C2-C3-C4-C5 -120° | 2.5 |

C#CC/C=C\F

| conformer | shape | relative energy (kJ/mol) |
| --- | --- | --- |
| 1 | C2-C3-C4-C5 -127° | 0.0 |
| 2 | C2-C3-C4-C5 0° | 12.2 |

CC(C)c1ccc([SiH3])o1

| conformer | shape | relative energy (kJ/mol) |
| --- | --- | --- |
| 1 | C1-C2-C4-C5 118° | 0.0 |
| 2 | C1-C2-C4-C5 -62° | 4.7 |